**Proton affinities, calculated (gas phase, 298.15 K, machine-learned potential, ±0.5 kcal/mol)**

**FC(F)(F)CC=NCCl**

| ion formed | atom | proton affinity (kcal/mol) |
| --- | --- | --- |
| FC(F)(F)CC=[NH+]CCl | N | 207.0 |

**CN=C(O)COC**

| ion formed | atom | proton affinity (kcal/mol) |
| --- | --- | --- |
| C[NH+]=C(O)COC | N | 229.7 |

**C=CC(CC#N)CCC(C)(C)C**

| ion formed | atom | proton affinity (kcal/mol) |
| --- | --- | --- |
| C=CC(CC#[NH+])CCC(C)(C)C | N | 194.7 |

**C=C(Cl)C=CCOC**

| ion formed | atom | proton affinity (kcal/mol) |
| --- | --- | --- |
| C=C(Cl)C=CC[OH+]C | O | 194.5 |

**Oc1ccc2cccc(Br)c2c1**

| ion formed | atom | proton affinity (kcal/mol) |
| --- | --- | --- |
| [OH2+]c1ccc2cccc(Br)c2c1 | O | 177.9 |

**CN(C)CS(=O)(=O)NCN**

| ion formed | atom | proton affinity (kcal/mol) |
| --- | --- | --- |
| C[NH+](C)CS(=O)(=O)NCN | N | 230.9 |
| CN(C)CS(=O)(=O)NC[NH3+] | N | 226.2 |